# Conformers of CN(C)[C@@H]1CCC[C@H]1N (calculated, gas phase, atoms numbered as in the SMILES, hydrogens last, machine-learned potential, ±0.4 kJ/mol)

{"conformer": "1", "shape": "C1-N2-C4-C5 -55°; C7-C8-N9-H24 173°", "delta_e_kj_per_mol": 0.00}
{"conformer": "2", "shape": "C1-N2-C4-C5 52°; C7-C8-N9-H24 165°", "delta_e_kj_per_mol": 2.11}
{"conformer": "3", "shape": "C1-N2-C4-C5 -69°; C7-C8-N9-H24 -59°", "delta_e_kj_per_mol": 4.97}
{"conformer": "4", "shape": "C1-N2-C4-C5 60°; C7-C8-N9-H24 177°", "delta_e_kj_per_mol": 6.90}
{"conformer": "5", "shape": "C1-N2-C4-C5 -166°; C7-C8-N9-H24 58°", "delta_e_kj_per_mol": 12.25}